Reaction enthalpies from bond strengths (calculated, isolated molecules, 298.15 K, bond dissociation enthalpies in kcal/mol, ±0.6 kcal/mol):

CC(N)C(=O)OCC(C)(C)C + hydrogen sulfide, S → NS + CCC(=O)OCC(C)(C)C
Broken: N-C in CC(N)C(=O)OCC(C)(C)C 80.0, S-H in hydrogen sulfide, S 90.9
Formed: N-S in NS 66.6, C-H in CCC(=O)OCC(C)(C)C 93.6
ΔH = 170.9 - 160.2 = 10.7 kcal/mol

Fc1ccc(C2OC2Cl)cc1 + chlorine, ClCl → hydrogen chloride, Cl + Fc1ccc(C2OC2Cl)cc1Cl
Broken: H-C in Fc1ccc(C2OC2Cl)cc1 115.6, Cl-Cl in chlorine, ClCl 57.8
Formed: H-Cl in hydrogen chloride, Cl 103.0, C-Cl in Fc1ccc(C2OC2Cl)cc1Cl 96.6
ΔH = 173.4 - 199.6 = -26.2 kcal/mol